Vibrations, calculated (gas phase, harmonic)

C/C=N/Cc1cccs1, C7H9NS

Vibrational wavenumbers, cm⁻¹: 24, 55, 126, 198, 215, 261, 314, 374, 476, 555, 573, 634, 692, 710, 765, 833, 866, 880, 911, 921, 1013, 1060, 1074, 1094, 1098, 1159, 1205, 1233, 1275, 1349, 1384, 1403, 1421, 1484, 1485, 1489, 1492, 1582, 1734, 2986, 3002, 3041, 3056, 3105, 3154, 3206, 3223, 3252
Zero-point energy: 379 kJ/mol
Entropy at 298.15 K (vibrations below 60 cm^-1 counted as 60): 397.1 J/(mol K)
Rotational constants (GHz): 3.454, 0.731, 0.663

CC/C=N/C, C4H9N

Vibrational wavenumbers, cm⁻¹: 82, 181, 210, 213, 331, 430, 532, 785, 909, 929, 999, 1077, 1112, 1133, 1142, 1202, 1290, 1340, 1399, 1415, 1443, 1486, 1490, 1508, 1509, 1514, 1733, 2977, 2992, 3037, 3040, 3092, 3103, 3116, 3122, 3126
Zero-point energy: 329 kJ/mol
Entropy at 298.15 K (vibrations below 60 cm^-1 counted as 60): 327.8 J/(mol K)
Rotational constants (GHz): 17.807, 2.283, 2.206